Distorted molecules, computed positions (Å), relaxed positions (Å), forces (kJ/mol/Å, ±0.9) and work on the way back, half of force times distance (kJ/mol). Atoms in the order of the SMILES, hydrogens last

O=CCOC(=O)OCC(=O)O

atom x y z x0 y0 z0 Fx Fy Fz work
O1 -0.146 -3.170 0.511 -0.150 -3.187 0.507 -10.1 -54.3 -17.8 0.5
C2 0.492 -3.156 -0.511 0.509 -3.133 -0.496 -24.6 101.4 76.3 1.5
C3 1.346 -1.984 -0.855 1.391 -1.965 -0.863 122.7 47.6 -133.3 3.7
O4 1.369 -0.965 0.116 1.378 -0.956 0.127 97.9 -70.1 42.5 0.4
C5 0.298 -0.246 0.150 0.254 -0.238 0.140 -407.2 104.7 -161.1 10.2
O6 -0.663 -0.287 -0.635 -0.647 -0.317 -0.648 196.6 -32.9 102.8 1.4
O7 0.308 0.579 1.177 0.314 0.592 1.184 80.6 75.2 90.8 1.0
C8 -0.768 1.514 1.268 -0.778 1.487 1.253 -78.2 -156.9 -7.6 2.6
C9 -0.683 2.578 0.213 -0.675 2.556 0.191 267.7 17.0 -250.6 3.6
O10 0.261 2.698 -0.612 0.232 2.691 -0.578 -301.9 -16.5 266.3 9.0
O11 -1.772 3.362 0.238 -1.751 3.361 0.245 49.3 -36.3 25.7 0.6
H12 0.511 -3.943 -1.256 0.517 -3.957 -1.231 -14.9 -57.8 -19.7 0.1
H13 1.068 -1.536 -1.834 1.074 -1.574 -1.830 -2.0 -48.0 47.7 1.0
H14 2.398 -2.317 -0.938 2.423 -2.306 -0.939 -46.1 6.1 1.9 -0.5
H15 -1.720 0.919 1.103 -1.727 0.965 1.146 86.2 98.3 33.0 2.7
H16 -0.719 1.935 2.286 -0.728 1.952 2.233 -7.4 -17.3 -56.9 1.4
H17 -1.604 4.033 -0.423 -1.636 4.028 -0.443 -8.5 39.6 -39.6 0.4

Sum of the work: 39.6 kJ/mol. Energy above the relaxed shape: 40.3 kJ/mol

CO/C=C/[C@@H](C=O)c1ccc(OC)cc1

atom x y z x0 y0 z0 Fx Fy Fz work
C1 -0.231 -3.253 2.946 -0.282 -3.446 2.911 -254.6 -959.5 -309.5 104.5
O2 -0.094 -2.204 3.601 -0.048 -2.282 3.681 266.4 585.5 196.1 -8.9
C3 0.793 -1.227 2.792 0.513 -1.247 3.013 -598.3 -101.1 1888.2 293.4
C4 0.885 -1.223 1.643 0.860 -1.199 1.726 191.0 -53.9 -1374.5 -60.1
C5 1.347 0.073 1.176 1.460 0.039 1.131 731.8 -319.9 94.6 44.7
C6 2.798 -0.200 0.412 2.799 -0.229 0.471 -24.6 378.6 55.4 -3.9
O7 3.238 -1.255 0.229 3.249 -1.326 0.251 110.0 -398.1 -46.1 14.2
C8 0.723 0.617 0.151 0.566 0.684 0.086 -911.1 625.1 -786.0 118.0
C9 0.017 1.829 0.343 -0.056 1.912 0.323 -190.2 -281.0 -1110.8 6.4
C10 -0.775 2.603 -0.669 -0.894 2.481 -0.620 -155.8 -123.5 103.2 19.3
C11 -1.159 1.896 -1.923 -1.128 1.829 -1.832 435.8 -250.5 490.2 37.5
O12 -1.875 2.526 -2.721 -1.967 2.462 -2.691 -285.9 167.8 -408.6 1.7
C13 -2.249 1.800 -4.099 -2.215 1.825 -3.930 -738.6 482.1 610.8 45.1
C14 -0.540 0.453 -2.146 -0.511 0.608 -2.088 -265.7 960.4 497.0 85.0
C15 0.198 0.112 -1.147 0.332 0.051 -1.129 679.0 -623.1 361.4 67.8
H16 -0.850 -4.197 3.570 -0.728 -4.170 3.584 151.8 264.4 -123.5 12.0
H17 -0.891 -3.179 1.997 -0.966 -3.234 2.088 97.3 -1.5 89.2 0.5
H18 0.755 -3.769 2.694 0.654 -3.839 2.510 -99.7 40.1 -14.3 4.9
H19 0.641 -0.498 3.599 0.660 -0.404 3.676 146.1 59.8 -105.5 0.1
H20 0.710 -2.086 1.007 0.725 -2.043 1.066 -0.3 48.2 -17.1 0.5
H21 1.679 0.759 1.935 1.638 0.779 1.917 -56.4 31.0 51.9 1.0
H22 3.425 0.668 -0.060 3.341 0.679 0.151 -145.7 -28.9 88.7 15.3
H23 0.168 2.182 1.149 0.112 2.424 1.262 141.4 513.8 1017.8 115.7
H24 -1.481 3.615 -0.259 -1.381 3.429 -0.439 239.0 -305.0 -150.1 53.8
H25 -2.672 0.977 -3.603 -2.681 0.849 -3.786 -61.3 -163.4 -79.7 18.0
H26 -3.052 2.643 -4.380 -2.895 2.475 -4.470 192.8 -239.8 -23.6 36.3
H27 -1.386 1.808 -4.469 -1.295 1.706 -4.503 622.0 -54.0 -396.4 37.8
H28 -0.731 0.084 -2.988 -0.671 0.085 -3.018 -100.2 -362.2 -610.5 6.0
H29 0.782 -0.880 -1.355 0.809 -0.898 -1.341 -116.0 108.6 11.6 -2.5

Sum of the work: 1064.2 kJ/mol. Energy above the relaxed shape: 1068.8 kJ/mol